Effects of one substituent (computed, isolated molecules, 298.15 K, from a machine-learned potential, ±0.5 kcal/mol)

Bond dissociation enthalpy

substituent	molecule	product	bond dissociation enthalpy (kcal/mol)
cyclopropyl	O=C(CC(F)(F)F)NCC1CC1	O=C([CH]C(F)(F)F)NCC1CC1 + [H]	100.0
phenyl	O=C(CC(F)(F)F)NCc1ccccc1	O=C([CH]C(F)(F)F)NCc1ccccc1 + [H]	100.1
ethynyl	C#CCNC(=O)CC(F)(F)F	C#CCNC(=O)[CH]C(F)(F)F + [H]	100.2
carbamoyl	NC(=O)CNC(=O)CC(F)(F)F	NC(=O)CNC(=O)[CH]C(F)(F)F + [H]	100.2
ethyl	CCCNC(=O)CC(F)(F)F	CCCNC(=O)[CH]C(F)(F)F + [H]	100.2
tert-butyl	CC(C)(C)CNC(=O)CC(F)(F)F	CC(C)(C)CNC(=O)[CH]C(F)(F)F + [H]	100.3
nitro	O=C(CC(F)(F)F)NC[N+](=O)[O-]	O=C([CH]C(F)(F)F)NC[N+](=O)[O-] + [H]	100.4
methylthio	CSCNC(=O)CC(F)(F)F	CSCNC(=O)[CH]C(F)(F)F + [H]	100.5
isopropyl	CC(C)CNC(=O)CC(F)(F)F	CC(C)CNC(=O)[CH]C(F)(F)F + [H]	100.5
methoxycarbonyl	COC(=O)CNC(=O)CC(F)(F)F	COC(=O)CNC(=O)[CH]C(F)(F)F + [H]	101.0
carboxy	O=C(O)CNC(=O)CC(F)(F)F	O=C(O)CNC(=O)[CH]C(F)(F)F + [H]	101.1
amino	NCNC(=O)CC(F)(F)F	NCNC(=O)[CH]C(F)(F)F + [H]	101.4

Deprotonation enthalpy

substituent	molecule	product	deprotonation enthalpy (kcal/mol)
carboxy	CN(C)COC(=O)NCC(=O)O	CN(C)COC(=O)[N-]CC(=O)O	339.4
methylsulfonyl	CN(C)COC(=O)NCS(C)(=O)=O	CN(C)COC(=O)[N-]CS(C)(=O)=O	342.0
trifluoromethyl	CN(C)COC(=O)NCC(F)(F)F	CN(C)COC(=O)[N-]CC(F)(F)F	347.6
hydroxymethyl	CN(C)COC(=O)NCCO	CN(C)COC(=O)[N-]CCO	350.8
fluoro	CN(C)COC(=O)NCF	CN(C)COC(=O)[N-]CF	352.7
hydroxy	CN(C)COC(=O)NCO	CN(C)COC(=O)[N-]CO	353.5
methoxycarbonyl	COC(=O)CNC(=O)OCN(C)C	COC(=O)C[N-]C(=O)OCN(C)C	353.8
phenyl	CN(C)COC(=O)NCc1ccccc1	CN(C)COC(=O)[N-]Cc1ccccc1	354.5
tert-butyl	CN(C)COC(=O)NCC(C)(C)C	CN(C)COC(=O)[N-]CC(C)(C)C	356.8
cyclopropyl	CN(C)COC(=O)NCC1CC1	CN(C)COC(=O)[N-]CC1CC1	358.3
ethyl	CCCNC(=O)OCN(C)C	CCC[N-]C(=O)OCN(C)C	358.8
H	CNC(=O)OCN(C)C	C[N-]C(=O)OCN(C)C	359.8

substituent	molecule	product	deprotonation enthalpy (kcal/mol)
difluoromethyl	COC(=O)C(N)CC(F)F	COC(=O)C([NH-])CC(F)F	377.0
4-chlorophenyl	COC(=O)C(N)Cc1ccc(Cl)cc1	COC(=O)C([NH-])Cc1ccc(Cl)cc1	379.5
ethynyl	C#CCC(N)C(=O)OC	C#CCC([NH-])C(=O)OC	381.7
fluoromethyl	COC(=O)C(N)CCF	COC(=O)C([NH-])CCF	382.0
amino	COC(=O)C(N)CN	COC(=O)C([NH-])CN	382.5
H	COC(=O)C(C)N	COC(=O)C(C)[NH-]	387.1